**Calculated proton affinities (isolated molecules, 298.15 K, machine-learned potential, ±2 kJ/mol)**

C=Cc1cccc(C(=O)NCCC)c1:

ion formed                  atom  proton affinity (kJ/mol)
C=Cc1cccc(C(=[OH+])NCCC)c1  O     922

C=Cc1cccc(C(=O)NCCO)c1:

ion formed                  atom  proton affinity (kJ/mol)
C=Cc1cccc(C(=[OH+])NCCO)c1  O     940

C=Cc1cccc(C(=O)NCCl)c1:

ion formed                  atom  proton affinity (kJ/mol)
C=Cc1cccc(C(=[OH+])NCCl)c1  O     883